# Proton affinities, calculated (isolated molecules, 298.15 K, ±0.02 eV)

## CS(=O)(=O)c1ccncc1-c1ccccc1

ion formed: atom | proton affinity (eV)
CS(=O)(=O)c1cc[nH+]cc1-c1ccccc1: N | 9.499
CS(=O)(=[OH+])c1ccncc1-c1ccccc1: O | 8.539

## CS(=O)(=O)c1ccncc1C#N

CS(=O)(=O)c1cc[nH+]cc1C#N: N | 8.827
CS(=O)(=O)c1ccncc1C#[NH+]: N | 8.151
CS(=O)(=[OH+])c1ccncc1C#N: O | 8.060

## CS(=O)(=O)c1ccncc1C1CC1

CS(=O)(=O)c1cc[nH+]cc1C1CC1: N | 9.497
CS(=O)(=[OH+])c1ccncc1C1CC1: O | 8.469

## CS(=O)(=O)c1ccncc1C=O

CS(=O)(=O)c1cc[nH+]cc1C=O: N | 9.152
CS(=O)(=O)c1ccncc1C=[OH+]: O | 8.713
CS(=O)(=[OH+])c1ccncc1C=O: O | 8.346